Bond dissociation enthalpy by substituent, computed (gas phase, 298.15 K, from a machine-learned potential, ±2 kJ/mol)

substituent: molecule | product | bond dissociation enthalpy (kJ/mol)
isopropyl: CC(=O)c1cccc(C(C)C)n1 | CC(=O)c1[c]ccc(C(C)C)n1 + [H] | 482.2
tert-butyl: CC(=O)c1cccc(C(C)(C)C)n1 | CC(=O)c1[c]ccc(C(C)(C)C)n1 + [H] | 482.4
methoxycarbonyl: COC(=O)c1cccc(C(C)=O)n1 | COC(=O)c1cc[c]c(C(C)=O)n1 + [H] | 482.4
vinyl: C=Cc1cccc(C(C)=O)n1 | C=Cc1cc[c]c(C(C)=O)n1 + [H] | 482.9
formyl: CC(=O)c1cccc(C=O)n1 | CC(=O)c1[c]ccc(C=O)n1 + [H] | 483.0
ethynyl: C#Cc1cccc(C(C)=O)n1 | C#Cc1cc[c]c(C(C)=O)n1 + [H] | 483.0
cyclopropyl: CC(=O)c1cccc(C2CC2)n1 | CC(=O)c1[c]ccc(C2CC2)n1 + [H] | 483.2
carbamoyl: CC(=O)c1cccc(C(N)=O)n1 | CC(=O)c1[c]ccc(C(N)=O)n1 + [H] | 483.6
methylsulfonyl: CC(=O)c1cccc(S(C)(=O)=O)n1 | CC(=O)c1[c]ccc(S(C)(=O)=O)n1 + [H] | 484.1
trifluoromethyl: CC(=O)c1cccc(C(F)(F)F)n1 | CC(=O)c1[c]ccc(C(F)(F)F)n1 + [H] | 484.1
cyano: CC(=O)c1cccc(C#N)n1 | CC(=O)c1[c]ccc(C#N)n1 + [H] | 484.3
methylthio: CSc1cccc(C(C)=O)n1 | CSc1cc[c]c(C(C)=O)n1 + [H] | 484.5
hydroxymethyl: CC(=O)c1cccc(CO)n1 | CC(=O)c1[c]ccc(CO)n1 + [H] | 484.5
carboxy: CC(=O)c1cccc(C(=O)O)n1 | CC(=O)c1[c]ccc(C(=O)O)n1 + [H] | 485.1
chloro: CC(=O)c1cccc(Cl)n1 | CC(=O)c1[c]ccc(Cl)n1 + [H] | 485.5
nitro: CC(=O)c1cccc([N+](=O)[O-])n1 | CC(=O)c1[c]ccc([N+](=O)[O-])n1 + [H] | 486.0
dimethylamino: CC(=O)c1cccc(N(C)C)n1 | CC(=O)c1[c]ccc(N(C)C)n1 + [H] | 486.1
methoxy: COc1cccc(C(C)=O)n1 | COc1cc[c]c(C(C)=O)n1 + [H] | 486.4
hydroxy: CC(=O)c1cccc(O)n1 | CC(=O)c1[c]ccc(O)n1 + [H] | 487.1
fluoro: CC(=O)c1cccc(F)n1 | CC(=O)c1[c]ccc(F)n1 + [H] | 487.3